A relaxed molecule, calculated positions (Å). Atoms in no particular order

21
C5H10BClO4
B 0.778 1.579 -0.247
O -1.506 -2.509 -0.509
C 0.286 -1.284 1.003
O 0.595 1.620 -1.592
Cl 2.751 -0.336 -0.738
H -0.505 2.996 0.064
H -3.084 -1.054 -1.924
H -1.876 0.263 -1.890
O 0.099 2.438 0.560
C 1.846 0.647 0.479
H 2.604 1.279 0.940
H 2.044 -0.784 2.086
H -0.207 -1.837 1.801
H 0.736 0.388 2.264
O -0.696 -0.557 0.250
H 1.170 0.994 -2.043
C 1.251 -0.259 1.552
C -1.531 -1.307 -0.500
C -2.458 -0.435 -1.291
H 0.781 -1.994 0.345
H -3.076 0.147 -0.611

Bonds of each atom but hydrogen, with their lengths:
B1: O4 1.358, O9 1.360, C10 1.593
O2: C18 1.202
C3: H13 1.089, O15 1.435, C17 1.511, H20 1.087
O4: B1 1.358, H16 0.962
Cl5: C10 1.807
O9: B1 1.360, H6 0.960
C10: B1 1.593, Cl5 1.807, H11 1.089, C17 1.525
O15: C3 1.435, C18 1.350
C17: C3 1.511, C10 1.525, H12 1.091, H14 1.091
C18: O2 1.202, O15 1.350, C19 1.498
C19: H7 1.084, H8 1.088, C18 1.498, H21 1.088

Double bond: O2=C18

SMILES: CC(=O)OCC[C@@H](Cl)B(O)O

Atoms in the order of the SMILES: C19, C18, O2, O15, C3, C17, C10, Cl5, B1, O9, O4